Heats of reaction, calculated (isolated molecules, 298.15 K, ±0.5 to 1.1 kcal/mol)

| reaction | reaction enthalpy (kcal/mol) | ΔG (kcal/mol) | log10 K |
| --- | --- | --- | --- |
| NC(O)Cc1ncno1 -> NC(=O)Cc1ncno1 + hydrogen ([H][H]) | 3.7 | -5.4 | 3.9 |
| NC(O)Cc1ncno1 + chlorine (ClCl) -> NC(O)Cc1nc(Cl)no1 + hydrogen chloride (Cl) | -25.3 | -24.8 | 18.2 |
| NC(O)Cc1ncno1 + nitric acid (O[N+](=O)[O-]) -> NC(O)Cc1nc([N+](=O)[O-])no1 + water (O) | -17.3 | -16.2 | 11.9 |
| NC(O)Cc1ncno1 -> NC=Cc1ncno1 + water (O) | 3.7 | -7.8 | 5.7 |
| C#CCC#CCC(C)(C)C + hydrogen ([H][H]) -> C#CCC=CCC(C)(C)C | -40.3 | -31.0 | 22.7 |
| C#CCC#CCC(C)(C)C + chlorine (ClCl) -> C#CC(Cl)C#CCC(C)(C)C + hydrogen chloride (Cl) | -23.6 | -22.9 | 16.8 |
| C#CCC#CCC(C)(C)C + hydrogen ([H][H]) -> C=CCC#CCC(C)(C)C | -42.9 | -33.8 | 24.8 |
| C#CCC#CCC(C)(C)C + methane (C) -> propyne (C#CC) + CC#CCC(C)(C)C | -1.4 | -3.2 | 2.4 |
| NCc1cocc1Cl + methane (C) -> methylamine (CN) + Cc1cocc1Cl | 3.9 | 1.8 | -1.3 |
| NCc1cocc1Cl + chlorine (ClCl) -> NCc1coc(Cl)c1Cl + hydrogen chloride (Cl) | -26.1 | -25.7 | 18.9 |
| NCc1cocc1Cl + chlorine (ClCl) -> NC(Cl)c1cocc1Cl + hydrogen chloride (Cl) | -32.6 | -31.8 | 23.3 |
| NCc1cocc1Cl + chlorine (ClCl) -> NCc1c(Cl)coc1Cl + hydrogen chloride (Cl) | -26.8 | -26.5 | 19.4 |
| O=C(NCCl)NC[N+](=O)[O-] + water (O) -> NC[N+](=O)[O-] + O=C(O)NCCl | 2.0 | -0.1 | 0.1 |
| O=C(NCCl)NC[N+](=O)[O-] + chlorine (ClCl) -> O=C(NC[N+](=O)[O-])NC(Cl)Cl + hydrogen chloride (Cl) | -25.5 | -25.2 | 18.5 |
| O=C(NCCl)NC[N+](=O)[O-] + 3 hydrogen ([H][H]) -> NCNC(=O)NCCl + 2 water (O) | -106.3 | -103.1 | 75.5 |
| O=C(NCCl)NC[N+](=O)[O-] + water (O) -> O=C(NCO)NC[N+](=O)[O-] + hydrogen chloride (Cl) | 0.0 | 0.4 | -0.3 |
| N#CCCC=C=O + chlorine (ClCl) -> N#CC(Cl)CC=C=O + hydrogen chloride (Cl) | -24.1 | -23.6 | 17.3 |
| N#CCCC=C=O + methane (C) -> CC=C=O + CCC#N | 2.5 | 0.5 | -0.4 |
| N#CCCC=C=O + water (O) -> NC(=O)CCC=C=O | -18.0 | -7.1 | 5.2 |
| N#CCCC=C=O + chlorine (ClCl) -> N#CCC(Cl)C=C=O + hydrogen chloride (Cl) | -27.9 | -27.3 | 20.0 |
| CC#CCC(N)(C#N)CCl + methane (C) -> CC#CCC(C)(N)C#N + chloromethane (CCl) | 2.1 | 0.6 | -0.5 |
| CC#CCC(N)(C#N)CCl + chlorine (ClCl) -> N#CC(N)(CCl)CC#CCCl + hydrogen chloride (Cl) | -23.8 | -22.7 | 16.6 |
| CC#CCC(N)(C#N)CCl + hydrogen ([H][H]) -> CC=CCC(N)(C#N)CCl | -38.6 | -28.9 | 21.2 |
| CC#CCC(N)(C#N)CCl + chlorine (ClCl) -> CC#CCC(N)(C#N)C(Cl)Cl + hydrogen chloride (Cl) | -25.3 | -24.5 | 18.0 |
| OCc1ccc2ccc(C3CC3)nc2c1 + chlorine (ClCl) -> OCc1ccc2ccc(C3(Cl)CC3)nc2c1 + hydrogen chloride (Cl) | -27.9 | -26.9 | 19.7 |
| OCc1ccc2ccc(C3CC3)nc2c1 + nitric acid (O[N+](=O)[O-]) -> O=[N+]([O-])c1c(CO)ccc2ccc(C3CC3)nc12 + water (O) | -26.6 | -24.5 | 18.0 |
| OCc1ccc2ccc(C3CC3)nc2c1 + hydrogen ([H][H]) -> CC(C)c1ccc2ccc(CO)cc2n1 | -35.3 | -27.4 | 20.1 |
| OCc1ccc2ccc(C3CC3)nc2c1 + chlorine (ClCl) -> OCc1ccc2c(Cl)cc(C3CC3)nc2c1 + hydrogen chloride (Cl) | -29.5 | -29.0 | 21.2 |
| C=Cc1nccnc1NC(=O)C1CC2NCCCC2S1 + hydrogen bromide (Br) -> CC(Br)c1nccnc1NC(=O)C1CC2NCCCC2S1 | -19.1 | -7.6 | 5.6 |
| C=Cc1nccnc1NC(=O)C1CC2NCCCC2S1 + water (O) -> C=Cc1nccnc1N + O=C(O)C1CC2NCCCC2S1 | 0.5 | -2.3 | 1.7 |
| C=Cc1nccnc1NC(=O)C1CC2NCCCC2S1 + hydrogen bromide (Br) -> O=C(Nc1nccnc1CCBr)C1CC2NCCCC2S1 | -15.7 | -4.4 | 3.2 |
| C=Cc1nccnc1NC(=O)C1CC2NCCCC2S1 + hydrogen peroxide (OO) -> C=Cc1nccnc1NC(=O)C1CC2NCCCC2S1=O + water (O) | -51.4 | -50.0 | 36.7 |
| Oc1ccc(Cl)o1 + chlorine (ClCl) -> Oc1oc(Cl)cc1Cl + hydrogen chloride (Cl) | -25.4 | -24.6 | 18.0 |
| Oc1ccc(Cl)o1 + nitric acid (O[N+](=O)[O-]) -> O=[N+]([O-])c1cc(Cl)oc1O + water (O) | -32.9 | -30.4 | 22.3 |
| Oc1ccc(Cl)o1 + nitric acid (O[N+](=O)[O-]) -> O=[N+]([O-])c1cc(O)oc1Cl + water (O) | -24.6 | -23.2 | 17.0 |
| Oc1ccc(Cl)o1 + chlorine (ClCl) -> Oc1cc(Cl)c(Cl)o1 + hydrogen chloride (Cl) | -25.6 | -25.1 | 18.4 |
| CC(C#N)C=O + chlorine (ClCl) -> CC(Cl)(C#N)C=O + hydrogen chloride (Cl) | -24.4 | -23.7 | 17.4 |
| CC(C#N)C=O + methane (C) -> acetonitrile (CC#N) + propanal (CCC=O) | -1.1 | -2.1 | 1.6 |
| CC(C#N)C=O + hydrogen peroxide (OO) -> CC(C#N)C(=O)O + water (O) | -87.1 | -85.5 | 62.7 |
| CC(C#N)C=O + methanol (CO) -> COC(O)C(C)C#N | -14.8 | -1.8 | 1.4 |
| OCCC1CCC1F + methane (C) -> CC1CCC1F + ethanol (CCO) | 4.1 | 1.4 | -1.0 |
| OCCC1CCC1F + hydrogen ([H][H]) -> CC(F)C(C)CCO | -33.3 | -25.5 | 18.7 |
| OCCC1CCC1F -> C=CC1CCC1F + water (O) | 10.0 | -1.7 | 1.2 |
| OCCC1CCC1F + hydrogen ([H][H]) -> OCCCCCCF | -27.2 | -21.0 | 15.4 |